# Geometry, computed (gas phase, Å, at the energy minimum)

## COC(=O)c1cccc(OCc2ccccc2)c1, C15H14O3

32
COC(=O)c1cccc(OCc2ccccc2)c1
C 2.019 2.910 3.387
O -0.303 -2.566 -0.699
H -1.235 -2.353 3.665
H -2.163 2.351 -3.787
C 0.359 0.242 -2.967
O 1.855 1.726 1.074
C 0.325 -2.002 -1.841
C 0.492 -0.690 0.633
H -3.475 0.555 -2.705
H -1.343 -3.415 1.428
C -0.816 -2.483 1.575
H -2.330 -1.440 -1.793
C -1.663 1.477 -3.394
H 1.574 3.680 2.762
H 0.970 -0.180 -0.189
C -0.376 -0.775 -2.365
C -0.281 1.363 -3.485
H 1.942 3.173 4.435
C -2.401 0.467 -2.784
H -0.007 -0.210 3.963
C -1.760 -0.656 -2.274
C -0.191 -1.888 0.477
H 1.438 0.165 -3.022
O 1.302 1.681 3.246
H 0.300 2.150 -3.945
C 1.301 1.183 2.000
H 1.373 -1.778 -1.625
C -0.750 -1.882 2.821
C -0.063 -0.684 2.995
C 0.553 -0.097 1.896
H 0.297 -2.800 -2.581
H 3.058 2.777 3.098

Rotational constants (GHz): 0.583, 0.285, 0.218

## FC(F)[C@H](N[C@H]1CCCNCC1)[C@H]1CCOCOC1, C13H24F2N2O2

43
FC(F)[C@H](N[C@H]1CCCNCC1)[C@H]1CCOCOC1
C -0.668 -2.585 0.219
H 0.394 -0.850 0.933
H -1.084 -0.135 -3.340
H 1.041 -0.986 -1.345
H -0.881 -4.102 3.171
H -0.409 -4.532 1.038
C -0.480 -2.120 3.334
H 0.591 -1.969 3.136
F 0.787 -0.485 -3.940
H -0.166 4.337 -2.506
H -0.619 0.010 3.302
N -0.969 -3.279 2.594
H -2.144 -0.789 3.624
H 1.529 3.839 1.063
H 1.514 3.779 -2.438
C 1.742 3.794 -0.008
C -0.602 -1.090 0.525
C 0.022 2.216 -2.220
F -0.484 -1.998 -3.018
H -0.125 2.051 -3.290
C 1.520 1.459 -0.287
C -0.195 -0.672 -3.012
H 1.818 1.063 -2.333
O 2.370 2.594 -0.357
H -0.963 2.157 -1.750
H -1.171 0.584 -0.482
H -2.562 -1.272 1.358
N -0.844 -0.343 -0.715
O 0.504 3.967 -0.633
C -0.236 -3.503 1.351
C 0.954 1.133 -1.668
C 0.285 -0.250 -1.635
H -1.695 -2.811 -0.073
H -1.935 0.363 1.387
C 0.515 3.640 -2.019
C -1.245 -0.837 3.010
H -0.574 -2.321 4.401
H -0.039 -2.805 -0.646
H 0.729 1.620 0.451
H 2.450 4.575 -0.293
C -1.664 -0.685 1.548
H 0.848 -3.390 1.511
H 2.141 0.629 0.052

Rotational constants (GHz): 0.467, 0.238, 0.176

## FC(F)[C@H](N[C@H]1CCCNCC1)[C@@H]1CCOCOC1, C13H24F2N2O2

43
FC(F)[C@H](N[C@H]1CCCNCC1)[C@@H]1CCOCOC1
C -0.925 0.940 0.320
H -3.861 1.600 0.091
C -4.435 -0.283 -0.738
C 3.928 -1.419 0.689
C -3.418 0.611 -0.041
H 2.161 -1.943 1.759
H -4.469 -0.100 -1.818
H -2.045 1.649 -1.354
H -0.654 -0.351 -1.911
H 0.540 2.152 -0.388
H 0.482 -1.384 0.101
H -2.300 -0.361 -2.554
C -1.261 2.069 1.277
N 0.367 1.159 -0.312
F -0.287 2.202 2.217
H 3.648 -0.250 2.320
H -3.293 0.184 0.957
C 3.985 1.056 0.797
C -3.178 -2.217 -1.251
H -3.129 -3.264 -0.969
F -1.299 3.252 0.592
O -4.198 -1.658 -0.480
C 2.792 1.168 -0.162
H 1.684 -1.046 -1.122
O -1.910 -1.675 -1.015
H 4.547 -2.229 1.081
H -2.209 1.960 1.796
H 3.046 0.754 -1.140
C 2.469 -1.871 0.710
H -0.882 0.026 0.920
H 2.402 -2.883 0.305
H 4.262 -1.243 -0.337
H -3.420 -2.110 -2.317
N 4.194 -0.219 1.471
C -1.705 -0.412 -1.638
H 4.890 1.309 0.240
C -2.044 0.756 -0.722
C 1.512 0.498 0.329
H 3.884 1.808 1.579
C 1.488 -0.984 -0.047
H 1.457 0.596 1.423
H 2.610 2.235 -0.322
H -5.426 -0.081 -0.335

Rotational constants (GHz): 0.557, 0.221, 0.174

## FC(F)[C@H](N[C@@H]1CCCNCC1)[C@H]1CCOCOC1, C13H24F2N2O2

43
FC(F)[C@H](N[C@@H]1CCCNCC1)[C@H]1CCOCOC1
C 0.692 0.720 2.078
C 1.139 -0.359 -1.838
N -1.409 1.882 2.752
H -0.244 3.163 -2.775
C -1.932 0.700 3.438
C -0.691 -1.366 2.630
H -0.036 -1.822 -2.908
F 2.187 -3.049 0.496
O 1.333 1.829 -2.850
H -0.422 -1.784 0.251
C -0.134 -0.791 -2.567
H 2.095 1.394 -1.031
H 1.355 -1.310 2.092
C -0.455 1.639 1.671
H 1.585 1.016 1.522
N 0.165 -0.970 0.377
H -0.970 -0.757 -1.866
H 2.172 -0.590 0.015
H -0.851 -2.391 2.284
F 0.729 -3.287 -1.103
H 0.306 0.147 -4.481
C 1.330 -1.074 -0.488
H 2.580 -2.625 -1.407
C 1.202 1.150 -1.609
H -1.377 -0.354 -4.259
O -0.906 1.374 -3.325
H -2.767 -1.238 3.096
H 0.325 1.500 -1.062
C -0.511 0.076 -3.758
H -2.185 2.405 2.370
H -2.921 0.966 3.810
H -0.350 -1.446 3.666
H -0.926 1.209 0.780
H -0.052 2.611 1.385
C 0.125 2.317 -3.359
C -2.013 -0.600 2.632
C 0.445 -0.770 1.806
H 2.004 -0.595 -2.468
C 1.772 -2.514 -0.684
H -2.355 -0.400 1.614
H 0.355 2.625 -4.382
H 0.930 0.867 3.134
H -1.318 0.505 4.322

Rotational constants (GHz): 0.427, 0.278, 0.200

## CP(C)/C=C/C=C/C=C/N, C8H14NP

24
CP(C)/C=C/C=C/C=C/N
C -0.847 -0.215 0.325
C -1.936 0.468 0.736
H 1.482 -1.294 -0.548
H -1.901 1.554 0.717
N -5.384 0.090 2.142
H -3.210 -1.217 1.239
H 5.202 0.124 -0.404
H 4.234 0.100 -3.066
C -4.216 0.597 1.601
H 2.505 0.115 -3.419
H 4.090 0.116 0.968
H 3.221 -1.269 -2.568
H -4.168 1.679 1.571
H -0.859 -1.300 0.337
C 4.207 -0.175 -0.075
P 2.942 0.688 -1.096
C 0.359 0.435 -0.134
H -5.550 -0.888 1.979
C 3.252 -0.184 -2.686
C -3.157 -0.133 1.204
C 1.469 -0.204 -0.548
H 0.354 1.521 -0.138
H 4.119 -1.260 -0.153
H -6.207 0.651 2.015

Rotational constants (GHz): 4.919, 0.267, 0.264

## CP(C)/C=C/C=C\C=C/N, C8H14NP

24
CP(C)/C=C/C=C\C=C/N
C -3.953 1.657 0.185
H 4.201 -0.521 0.283
H 3.681 -2.389 -2.304
C 0.106 -0.045 -0.005
C 2.870 -2.275 -1.584
C -2.051 0.415 1.155
H 3.184 -2.696 -0.628
H 2.008 -2.830 -1.951
H 4.806 0.015 -1.297
C 1.338 -0.585 0.000
H -5.537 2.227 1.313
H -0.224 0.467 -0.902
C -0.805 -0.115 1.118
P 2.436 -0.492 -1.435
H -4.434 1.281 2.133
H -4.366 2.187 -0.661
N -4.836 1.512 1.242
H -0.448 -0.645 1.992
C -2.704 1.154 0.102
H 3.858 1.121 -0.299
H -2.178 1.322 -0.826
H -2.610 0.257 2.071
H 1.684 -1.103 0.895
C 3.971 0.080 -0.598

Rotational constants (GHz): 3.701, 0.311, 0.310